## Reaction energies, computed (gas phase, 298.15 K, machine-learned potential, ±4 kJ/mol)

{"reaction": "C=C(C)CC(=O)C=C(O)CCO + C=CC=C ⇌ CC1(CC(=O)C=C(O)CCO)CC=CCC1", "type": "Diels-Alder reaction with 1,3-butadiene", "reaction_enthalpy_kj_per_mol": -155.3, "gibbs_energy_of_reaction_kj_per_mol": -91.1, "log10_k": 16.0}